Geometry (computed, gas phase, Å, at the energy minimum):

32
C10H17ClF2N2
N 0.0953 0.4366 1.6705
H -0.1464 2.3092 2.4885
H -1.3867 1.6138 0.8374
H 2.4112 -0.5712 0.8583
C 0.5827 -0.9192 1.9370
H -2.2971 1.7827 -2.8634
H 2.0028 -2.6681 -0.7006
C -1.1702 0.5508 0.9632
F 1.4937 1.3851 3.1675
C 0.1865 0.2566 -1.1774
H -1.5568 2.4374 -1.4075
H -2.0012 0.1131 1.5269
F -0.5026 0.9124 3.8628
C 1.0140 -0.9769 -1.4910
C -1.1318 -0.0820 -0.4296
H -1.2749 -1.1586 -0.3361
H -0.3731 0.3356 -3.2700
C -0.2724 1.0230 -2.4255
H 0.4248 1.8066 -2.7148
H 0.7872 0.9054 -0.5395
C 0.2075 1.3144 2.7471
H -0.2563 -1.6225 1.9054
H 0.5581 -1.5206 -2.3192
C 1.6990 -1.3857 0.9984
H 0.3382 -2.5367 -0.2030
H 2.2344 -2.1791 1.5234
C -1.6510 1.5401 -2.0228
H -2.5965 -0.2433 -1.8364
H 0.9649 -0.9411 2.9558
C 1.2552 -1.9578 -0.3483
N -2.2471 0.4720 -1.2117
Cl 2.6084 -0.4319 -2.1454

Structure: FC(F)N1CCC[C@H](Cl)[C@H]2CCN[C@@H]2C1

32
C10H17ClF2N2
Cl 1.5471 0.0460 2.6763
H -1.7821 -1.0097 1.4982
H -1.2454 -0.5715 3.1100
C 0.7121 -0.9873 0.2654
H 0.4033 1.8562 -1.6526
C 0.1877 1.3593 -0.7034
C -2.0064 1.3941 0.4117
H -2.1253 1.4412 2.5172
H -0.1850 -1.3213 -0.2604
H 2.0721 0.6623 0.0529
C 1.8447 -1.9791 -0.0113
H 1.5066 -3.0118 0.0528
H 0.3038 2.1202 0.0669
H 2.6393 -1.8383 0.7225
H -2.1591 2.4755 0.3138
F -2.3010 2.0082 -2.3664
H -0.5061 1.6996 1.9472
C -1.0838 -0.3734 2.0500
C 1.2079 0.2467 -0.4833
H -1.1120 0.4302 -2.6788
H 2.1094 -2.3765 -2.1547
C -1.4002 1.0983 1.7778
H 0.3899 -1.8903 2.1512
H -2.9825 0.9162 0.3382
C 2.3354 -1.6035 -1.4220
H 2.1713 0.2597 -2.3013
N 1.5976 -0.3696 -1.7564
N -1.1869 0.8765 -0.6775
C -1.8030 0.7960 -1.9246
C 0.3206 -0.8875 1.7305
H 3.4173 -1.4486 -1.4212
F -2.8873 -0.0178 -1.8688

Structure: FC(F)N1CCC[C@H](Cl)[C@@H]2CCN[C@H]2C1

32
C10H17ClF2N2
C 0.6718 -1.7508 0.3064
H 1.7886 -0.4941 1.6918
C 1.7959 -0.7635 0.6290
C -0.6072 1.3526 -0.3106
C -1.6519 0.4111 0.4005
C -1.1549 -0.4275 1.5755
H 0.3303 -1.5520 -0.7094
H -1.2629 -2.4537 0.9120
H -0.1637 -2.1780 2.2373
H 2.7523 -1.2389 0.4298
F 3.6965 -0.0050 -1.2548
H 2.9147 1.8289 -1.1748
H -1.9529 -0.0851 -2.9178
Cl -2.5629 -0.7769 2.6604
H -1.8592 -1.3553 -0.8601
H -2.6411 1.3112 -2.0906
H 0.8208 1.6026 1.3043
C -2.2990 -0.3635 -0.7575
H -3.3709 -0.4913 -0.6189
C -1.9418 0.4788 -1.9876
C -0.4995 -1.7690 1.2828
H 0.0929 0.3082 -1.8857
C 0.8218 1.4911 0.2147
F 3.7966 1.2397 0.5147
H -1.0275 2.3579 -0.2157
H -2.4016 1.0771 0.8268
H 1.0862 -2.7596 0.2932
H -0.5026 0.1804 2.1995
N 1.7409 0.4398 -0.2041
H 1.1996 2.4295 -0.1911
C 3.0005 0.9316 -0.5686
N -0.6096 1.0238 -1.7314

Structure: FC(F)N1CCC[C@H](Cl)[C@@H]2CCN[C@@H]2C1